## Conformers, computed (isolated molecules, atoms numbered as in the SMILES, hydrogens last, from a machine-learned potential, ±0.004 eV)

### NC(=O)/C(=C/CF)C1CC1

| conformer | shape | relative energy (eV) |
| --- | --- | --- |
| 1 | H11-N1-C2-O3 168°; N1-C2-C4-C5 -174°; C4-C5-C6-F7 114°; C2-C4-C8-C9 65° | 0.000 |
| 2 | H11-N1-C2-O3 6°; N1-C2-C4-C5 -174°; C4-C5-C6-F7 -145°; C2-C4-C8-C9 137° | 0.010 |
| 3 | H11-N1-C2-O3 -162°; N1-C2-C4-C5 36°; C4-C5-C6-F7 129°; C2-C4-C8-C9 129° | 0.059 |
| 4 | H11-N1-C2-O3 7°; N1-C2-C4-C5 -31°; C4-C5-C6-F7 146°; C2-C4-C8-C9 -140° | 0.076 |
| 5 | H11-N1-C2-O3 -8°; N1-C2-C4-C5 32°; C4-C5-C6-F7 148°; C2-C4-C8-C9 -152° | 0.129 |

### NC(=O)/C(=C/c1ccc(Cl)cc1)C1CC1

| conformer | shape | relative energy (eV) |
| --- | --- | --- |
| 1 | H16-N1-C2-O3 7°; N1-C2-C4-C5 -176°; C4-C5-C6-C7 -34°; C2-C4-C13-C14 136° | 0.000 |
| 2 | H16-N1-C2-O3 159°; N1-C2-C4-C5 -35°; C4-C5-C6-C7 33°; C2-C4-C13-C14 -137° | 0.103 |

### NC(=O)/C(=C\c1ccc(Cl)cc1)C1CC1

| conformer | shape | relative energy (eV) |
| --- | --- | --- |
| 1 | H16-N1-C2-O3 -11°; N1-C2-C4-C5 -61°; C4-C5-C6-C7 143°; C2-C4-C13-C14 -86° | 0.000 |
| 2 | H16-N1-C2-O3 168°; N1-C2-C4-C5 67°; C4-C5-C6-C7 34°; C2-C4-C13-C14 -85° | 0.008 |
| 3 | H16-N1-C2-O3 169°; N1-C2-C4-C5 58°; C4-C5-C6-C7 38°; C2-C4-C13-C14 156° | 0.033 |
| 4 | H16-N1-C2-O3 -5°; N1-C2-C4-C5 148°; C4-C5-C6-C7 151°; C2-C4-C13-C14 161° | 0.061 |
| 5 | H16-N1-C2-O3 -9°; N1-C2-C4-C5 169°; C4-C5-C6-C7 -38°; C2-C4-C13-C14 -69° | 0.104 |

### NC(=O)/C=C(\C(F)F)C1CC1

| conformer | shape | relative energy (eV) |
| --- | --- | --- |
| 1 | H12-N1-C2-O3 173°; N1-C2-C4-C5 169°; C4-C5-C6-F7 116°; C4-C5-C9-C10 -20° | 0.000 |
| 2 | H12-N1-C2-O3 171°; N1-C2-C4-C5 173°; C4-C5-C6-F7 122°; C4-C5-C9-C10 -34° | 0.005 |
| 3 | H12-N1-C2-O3 5°; N1-C2-C4-C5 178°; C4-C5-C6-F7 134°; C4-C5-C9-C10 -126° | 0.032 |
| 4 | H12-N1-C2-O3 -164°; N1-C2-C4-C5 42°; C4-C5-C6-F7 150°; C4-C5-C9-C10 25° | 0.049 |
| 5 | H12-N1-C2-O3 163°; N1-C2-C4-C5 -43°; C4-C5-C6-F7 -153°; C4-C5-C9-C10 84° | 0.063 |

### NC(=O)/C=C(/C(N)=O)C1CC1

| conformer | shape | relative energy (eV) |
| --- | --- | --- |
| 1 | H12-N1-C2-O3 -2°; N1-C2-C4-C5 155°; C4-C5-C6-N7 -170°; C5-C6-N7-H15 -11°; C4-C5-C9-C10 -122° | 0.000 |
| 2 | H12-N1-C2-O3 -178°; N1-C2-C4-C5 67°; C4-C5-C6-N7 -176°; C5-C6-N7-H15 175°; C4-C5-C9-C10 35° | 0.025 |

### NC(=O)/C=C(\C(N)=O)C1CC1

| conformer | shape | relative energy (eV) |
| --- | --- | --- |
| 1 | H12-N1-C2-O3 172°; N1-C2-C4-C5 35°; C4-C5-C6-N7 146°; C5-C6-N7-H15 -180°; C4-C5-C9-C10 -18°; hydrogen bond N1-H···O8 1.81 Å | 0.000 |
| 2 | H12-N1-C2-O3 7°; N1-C2-C4-C5 149°; C4-C5-C6-N7 43°; C5-C6-N7-H15 -22°; C4-C5-C9-C10 -22°; hydrogen bond N7-H···O3 1.82 Å | 0.001 |